**Bond strengths (computed, gas phase, 298.15 K, from a machine-learned potential, ±1.8 kJ/mol)**

NCc1ncon1:

{"bond": "C-N", "radicals_formed": "amino radical, [NH2] + [CH2]c1ncon1", "bond_dissociation_enthalpy_kj_per_mol": 323.4}
{"bond": "C-H", "radicals_formed": "N[CH]c1ncon1 + hydrogen atom, [H]", "bond_dissociation_enthalpy_kj_per_mol": 339.2}
{"bond": "N-H", "radicals_formed": "[NH]Cc1ncon1 + hydrogen atom, [H]", "bond_dissociation_enthalpy_kj_per_mol": 425.3}
{"bond": "C-C", "radicals_formed": "[CH2]N + [c]1ncon1", "bond_dissociation_enthalpy_kj_per_mol": 440.7}
{"bond": "C-H", "radicals_formed": "NCc1n[c]on1 + hydrogen atom, [H]", "bond_dissociation_enthalpy_kj_per_mol": 496.6}

NCc1nnc(CSc2ccccc2)s1:

{"bond": "C-S", "radicals_formed": "[CH2]c1nnc(CN)s1 + [S]c1ccccc1", "bond_dissociation_enthalpy_kj_per_mol": 235.7}
{"bond": "C-N", "radicals_formed": "amino radical, [NH2] + [CH2]c1nnc(CSc2ccccc2)s1", "bond_dissociation_enthalpy_kj_per_mol": 311.3}
{"bond": "C-H", "radicals_formed": "N[CH]c1nnc(CSc2ccccc2)s1 + hydrogen atom, [H]", "bond_dissociation_enthalpy_kj_per_mol": 323.3}
{"bond": "C-H", "radicals_formed": "NCc1nnc([CH]Sc2ccccc2)s1 + hydrogen atom, [H]", "bond_dissociation_enthalpy_kj_per_mol": 350.5}
{"bond": "C-S", "radicals_formed": "NCc1nnc(C[S])s1 + phenyl radical, [c]1ccccc1", "bond_dissociation_enthalpy_kj_per_mol": 369.0}
{"bond": "C-C", "radicals_formed": "NCc1nn[c]s1 + [CH2]Sc1ccccc1", "bond_dissociation_enthalpy_kj_per_mol": 410.2}
{"bond": "C-C", "radicals_formed": "[CH2]N + [c]1nnc(CSc2ccccc2)s1", "bond_dissociation_enthalpy_kj_per_mol": 412.8}
{"bond": "N-H", "radicals_formed": "[NH]Cc1nnc(CSc2ccccc2)s1 + hydrogen atom, [H]", "bond_dissociation_enthalpy_kj_per_mol": 421.9}
{"bond": "C-H", "radicals_formed": "NCc1nnc(CSc2[c]cccc2)s1 + hydrogen atom, [H]", "bond_dissociation_enthalpy_kj_per_mol": 469.7}
{"bond": "C-H", "radicals_formed": "NCc1nnc(CSc2c[c]ccc2)s1 + hydrogen atom, [H]", "bond_dissociation_enthalpy_kj_per_mol": 472.1}
{"bond": "C-H", "radicals_formed": "NCc1nnc(CSc2cc[c]cc2)s1 + hydrogen atom, [H]", "bond_dissociation_enthalpy_kj_per_mol": 473.0}

NCc1nncs1:

{"bond": "C-N", "radicals_formed": "amino radical, [NH2] + [CH2]c1nncs1", "bond_dissociation_enthalpy_kj_per_mol": 314.3}
{"bond": "C-H", "radicals_formed": "N[CH]c1nncs1 + hydrogen atom, [H]", "bond_dissociation_enthalpy_kj_per_mol": 326.8}
{"bond": "C-C", "radicals_formed": "[CH2]N + [c]1nncs1", "bond_dissociation_enthalpy_kj_per_mol": 416.7}
{"bond": "N-H", "radicals_formed": "[NH]Cc1nncs1 + hydrogen atom, [H]", "bond_dissociation_enthalpy_kj_per_mol": 420.7}
{"bond": "C-H", "radicals_formed": "NCc1nn[c]s1 + hydrogen atom, [H]", "bond_dissociation_enthalpy_kj_per_mol": 474.2}

NCc1nnn[nH]1:

{"bond": "C-N", "radicals_formed": "amino radical, [NH2] + [CH2]c1nnn[nH]1", "bond_dissociation_enthalpy_kj_per_mol": 329.2}
{"bond": "C-H", "radicals_formed": "N[CH]c1nnn[nH]1 + hydrogen atom, [H]", "bond_dissociation_enthalpy_kj_per_mol": 344.6}
{"bond": "N-H", "radicals_formed": "[NH]Cc1nnn[nH]1 + hydrogen atom, [H]", "bond_dissociation_enthalpy_kj_per_mol": 420.1}
{"bond": "C-C", "radicals_formed": "[CH2]N + [c]1nnn[nH]1", "bond_dissociation_enthalpy_kj_per_mol": 453.4}
{"bond": "N-H", "radicals_formed": "NCC1=NN=N[N]1 + hydrogen atom, [H]", "bond_dissociation_enthalpy_kj_per_mol": 459.6}

NCc1nnon1:

{"bond": "C-N", "radicals_formed": "amino radical, [NH2] + [CH2]c1nnon1", "bond_dissociation_enthalpy_kj_per_mol": 320.4}
{"bond": "C-H", "radicals_formed": "N[CH]c1nnon1 + hydrogen atom, [H]", "bond_dissociation_enthalpy_kj_per_mol": 338.1}
{"bond": "N-H", "radicals_formed": "[NH]Cc1nnon1 + hydrogen atom, [H]", "bond_dissociation_enthalpy_kj_per_mol": 428.8}
{"bond": "C-C", "radicals_formed": "[CH2]N + [c]1nnon1", "bond_dissociation_enthalpy_kj_per_mol": 455.6}

NCc1nnsn1:

{"bond": "C-N", "radicals_formed": "amino radical, [NH2] + [CH2]c1nnsn1", "bond_dissociation_enthalpy_kj_per_mol": 315.9}
{"bond": "C-H", "radicals_formed": "N[CH]c1nnsn1 + hydrogen atom, [H]", "bond_dissociation_enthalpy_kj_per_mol": 322.6}
{"bond": "N-H", "radicals_formed": "[NH]Cc1nnsn1 + hydrogen atom, [H]", "bond_dissociation_enthalpy_kj_per_mol": 424.1}
{"bond": "C-C", "radicals_formed": "[CH2]N + [c]1nnsn1", "bond_dissociation_enthalpy_kj_per_mol": 426.5}

NCc1nsc(Cl)c1C(=O)NC1CCc2cnncc2S1:

{"bond": "C-N", "radicals_formed": "amino radical, [NH2] + [CH2]c1nsc(Cl)c1C(=O)NC1CCc2cnncc2S1", "bond_dissociation_enthalpy_kj_per_mol": 335.2}
{"bond": "C-H", "radicals_formed": "N[CH]c1nsc(Cl)c1C(=O)NC1CCc2cnncc2S1 + hydrogen atom, [H]", "bond_dissociation_enthalpy_kj_per_mol": 345.5}
{"bond": "C-H", "radicals_formed": "NCc1nsc(Cl)c1C(=O)NC1C[CH]c2cnncc2S1 + hydrogen atom, [H]", "bond_dissociation_enthalpy_kj_per_mol": 354.6}
{"bond": "C-H", "radicals_formed": "NCc1nsc(Cl)c1C(=O)N[C]1CCc2cnncc2S1 + hydrogen atom, [H]", "bond_dissociation_enthalpy_kj_per_mol": 390.3}
{"bond": "C-N", "radicals_formed": "[NH]C(=O)c1c(CN)nsc1Cl + [CH]1CCc2cnncc2S1", "bond_dissociation_enthalpy_kj_per_mol": 396.5}
{"bond": "C-Cl", "radicals_formed": "NCc1ns[c]c1C(=O)NC1CCc2cnncc2S1 + chlorine atom, [Cl]", "bond_dissociation_enthalpy_kj_per_mol": 405.1}
{"bond": "C-H", "radicals_formed": "NCc1nsc(Cl)c1C(=O)NC1[CH]Cc2cnncc2S1 + hydrogen atom, [H]", "bond_dissociation_enthalpy_kj_per_mol": 414.6}
{"bond": "C-N", "radicals_formed": "NCc1nsc(Cl)c1[C]=O + [NH]C1CCc2cnncc2S1", "bond_dissociation_enthalpy_kj_per_mol": 418.8}
{"bond": "C-C", "radicals_formed": "[CH2]N + O=C(NC1CCc2cnncc2S1)c1[c]nsc1Cl", "bond_dissociation_enthalpy_kj_per_mol": 422.7}
{"bond": "N-H", "radicals_formed": "[NH]Cc1nsc(Cl)c1C(=O)NC1CCc2cnncc2S1 + hydrogen atom, [H]", "bond_dissociation_enthalpy_kj_per_mol": 428.2}
{"bond": "C-H", "radicals_formed": "NCc1nsc(Cl)c1C(=O)NC1CCc2[c]nncc2S1 + hydrogen atom, [H]", "bond_dissociation_enthalpy_kj_per_mol": 450.8}
{"bond": "C-H", "radicals_formed": "NCc1nsc(Cl)c1C(=O)NC1CCc2cnn[c]c2S1 + hydrogen atom, [H]", "bond_dissociation_enthalpy_kj_per_mol": 454.6}
{"bond": "N-H", "radicals_formed": "NCc1nsc(Cl)c1C(=O)[N]C1CCc2cnncc2S1 + hydrogen atom, [H]", "bond_dissociation_enthalpy_kj_per_mol": 457.7}
{"bond": "C-C", "radicals_formed": "NCc1[c]c(Cl)sn1 + O=[C]NC1CCc2cnncc2S1", "bond_dissociation_enthalpy_kj_per_mol": 462.9}

NCc1nsnc1CO:

{"bond": "C-N", "radicals_formed": "amino radical, [NH2] + [CH2]c1nsnc1CO", "bond_dissociation_enthalpy_kj_per_mol": 320.7}
{"bond": "C-H", "radicals_formed": "N[CH]c1nsnc1CO + hydrogen atom, [H]", "bond_dissociation_enthalpy_kj_per_mol": 332.6}
{"bond": "C-H", "radicals_formed": "NCc1nsnc1[CH]O + hydrogen atom, [H]", "bond_dissociation_enthalpy_kj_per_mol": 337.1}
{"bond": "C-O", "radicals_formed": "[CH2]c1nsnc1CN + hydroxyl radical, [OH]", "bond_dissociation_enthalpy_kj_per_mol": 354.0}
{"bond": "C-C", "radicals_formed": "[CH2]N + OCc1[c]nsn1", "bond_dissociation_enthalpy_kj_per_mol": 420.1}
{"bond": "N-H", "radicals_formed": "[NH]Cc1nsnc1CO + hydrogen atom, [H]", "bond_dissociation_enthalpy_kj_per_mol": 426.8}
{"bond": "C-C", "radicals_formed": "NCc1[c]nsn1 + [CH2]O", "bond_dissociation_enthalpy_kj_per_mol": 433.2}
{"bond": "O-H", "radicals_formed": "NCc1nsnc1C[O] + hydrogen atom, [H]", "bond_dissociation_enthalpy_kj_per_mol": 451.3}